Geometry (calculated, isolated molecules, Å, at the energy minimum)

35
C14H14N4O3
H 0.8687 2.7986 -3.2630
H 0.4165 3.6586 -0.9692
O -0.8968 -0.4092 -1.2505
H 0.4563 -1.8761 -1.8031
C -1.7227 -0.9706 2.0589
C 2.5538 -0.6223 -0.9686
H 4.5170 2.1038 -0.7278
H -0.7486 2.3566 -0.7007
C 3.6646 1.4789 -0.9623
C 1.5639 1.3654 -1.8841
C -2.8704 0.5602 0.5085
O -2.5107 -0.6631 3.1276
N -0.1620 -1.6784 0.6077
C -0.2877 2.9886 -1.4589
N -1.9212 -0.3319 0.8206
C 1.4829 -0.0082 -1.6097
N -3.6932 1.3385 0.2646
C 3.6702 0.1291 -0.6376
H -4.2934 -0.9034 4.0116
H 1.0205 -2.3927 3.0683
H -0.0040 -0.6714 -3.0253
C -0.6551 -1.7805 1.9167
H 2.4955 -1.6741 -0.7233
H -0.5407 -2.6134 3.8694
O -4.1853 -1.9196 2.2473
N 2.6442 2.0895 -1.5650
H 4.5204 -0.3127 -0.1396
H -0.2717 1.4818 -2.9980
H -0.0424 -3.7055 2.5691
C 0.2801 -0.8184 -1.9880
C -0.0205 -2.6738 2.9163
H -1.0732 3.5844 -1.9199
C -3.7653 -1.2193 3.1111
C 0.4382 2.1442 -2.5054
C -0.9283 -0.8336 0.0021

Structure: CCc1ncccc1COc1nc(C)c(OC=O)n1C#N

52
C18H28ClFN4
H -1.7688 3.2819 0.4521
H -0.9019 -5.3584 1.3158
Cl -3.9290 3.0861 1.2821
H -2.6653 -0.8506 1.3118
F 1.6585 1.2666 -2.5057
H -0.2881 0.0294 3.0220
C -2.2146 2.5748 1.1456
H 2.9967 2.1299 1.2302
H 2.7254 3.8416 0.9924
H 1.9473 0.5048 -0.6836
H -1.1246 -2.8500 1.3844
C 2.2080 2.6533 -0.7020
C 0.4996 -3.2708 -1.5669
H 3.0247 -1.6788 -3.2818
H -0.3702 2.4433 -0.9738
C 0.4584 1.2866 1.6115
C -2.7354 0.1806 1.6526
H 1.1130 3.0730 2.5756
H -0.4653 0.8387 -1.6719
C -0.0183 1.4159 -0.8691
H -2.5369 -0.0238 -1.1174
C 0.9682 2.7351 1.5475
H -2.3218 0.2583 2.6519
H 0.2432 -6.3802 -0.6371
N 0.6245 -4.6046 -1.5898
N -0.3712 -0.6391 0.5347
H -1.7845 2.6924 2.1345
C 1.4838 1.3912 -1.1210
H 0.5712 -1.5903 -2.8818
C -0.1133 -2.6170 -0.4901
C 2.5834 -2.2132 -2.4425
C 1.1109 -2.5197 -2.7128
H 1.0220 -3.1466 -3.5985
H -3.7915 0.4403 1.7046
C -2.0555 1.1333 0.6578
C 2.2972 2.8560 0.8064
H 1.3436 0.6544 1.4491
H 0.2344 3.4115 1.1118
N -0.1049 1.0223 2.9363
C 0.1313 -5.3056 -0.5695
H 3.1410 -3.1349 -2.2816
C -0.6323 -3.3577 0.5677
H 3.2122 2.6250 -1.1260
C -0.5027 0.8447 0.4699
N -0.2110 -1.1966 -0.5645
C -0.5080 -4.7346 0.5272
C -2.7777 0.9466 -0.6828
H -2.5287 1.7204 -1.4066
H 2.6909 -1.5901 -1.5542
H 1.6881 3.4977 -1.1619
H 0.5959 1.2429 3.6334
H -3.8517 0.9839 -0.5160

Structure: CCc1ncccc1/N=N/[C@]1(C(C)(C)CCl)C[C@@H](F)CCC[C@H]1N

52
C18H28ClFN4
N 4.6193 1.0749 0.1076
Cl -0.6509 -2.2596 -3.8146
C 3.4670 -2.0065 -0.2048
H -1.9397 2.1304 3.3531
H -3.5346 -1.2967 -1.0019
C 2.2300 2.3048 -0.6515
H -0.8176 -1.4942 2.8945
H 2.6958 -1.0738 1.5850
H 0.0994 -2.0772 -1.6089
C -2.0255 0.3915 -2.6930
H -2.0708 -0.0452 -3.6891
H -3.1604 -0.4784 2.4546
H -1.3276 1.2281 -2.7185
C 4.6032 2.2898 -0.4418
H 5.5682 2.7637 -0.5665
H 3.5350 -3.0024 0.2309
C -1.5715 -0.6910 -1.7069
H -2.3256 -0.0973 3.9352
H -0.7208 1.9999 1.3247
H -3.0630 -1.9891 -2.5483
C -2.4196 1.5461 2.5673
H 3.4919 3.9405 -1.2554
N 1.0498 0.2799 0.1552
C -1.1699 -1.1351 0.8485
H -2.2341 1.7350 -0.7851
H -0.1586 0.0399 2.3964
H -3.1875 0.6372 0.2012
H -3.4700 1.8404 2.5458
H 0.4239 -0.6073 -2.5672
H -3.0192 0.7664 -2.4552
H 0.7090 -1.9055 0.7620
C -1.1891 -0.0710 -0.2840
H 4.2959 -1.8804 -0.8999
C -1.0306 -0.6078 2.2932
C 3.4521 0.4476 0.2961
C -2.2925 0.0510 2.8562
H -2.3551 -2.6232 -1.0671
C 3.5174 -0.9331 0.8824
C -1.8059 1.9366 1.2430
C 3.4412 2.9486 -0.8315
N -0.2317 -2.2252 0.5694
H 4.4535 -1.0059 1.4326
H 1.2900 2.7615 -0.9252
H -0.4220 -2.9916 1.2029
C -2.1890 1.0569 0.0603
H 2.5384 -1.9473 -0.7736
F -2.2314 3.2398 0.9550
N 0.0741 0.6554 -0.5218
C -0.3167 -1.3558 -2.2994
C -2.6970 -1.7154 -1.5610
C 2.2387 1.0315 -0.0900
H -2.1657 -1.5815 0.8089

Structure: CCc1ncccc1/N=N/[C@]1(C(C)(C)CCl)C[C@@H](F)CCC[C@@H]1N